Heats of reaction, calculated (isolated molecules, 298.15 K, from a machine-learned potential, ±0.03 eV):

reaction                                                             heat of reaction (eV)  Gibbs energy of reaction (eV)
O=[N+]([O-])COC(Cl)C(F)(F)F + Cl ⇌ O=[N+]([O-])COCC(F)(F)F + ClCl    1.156                  1.118
O=[N+]([O-])C(Cl)OCC(F)(F)F + Cl ⇌ O=[N+]([O-])COCC(F)(F)F + ClCl    1.093                  1.060
NCOCC(F)(F)F + 2 O ⇌ O=[N+]([O-])COCC(F)(F)F + 3 [H][H]              4.749                  4.620
CCOC[N+](=O)[O-] + FC(F)F ⇌ O=[N+]([O-])COCC(F)(F)F + C              -0.154                 -0.067
CCO + CNC(=O)c1cccc(C2CC2)c1 ⇌ O=C(NCCO)c1cccc(C2CC2)c1 + C          -0.259                 -0.112
O=C(NCCO)c1cc(Cl)cc(C2CC2)c1 + Cl ⇌ O=C(NCCO)c1cccc(C2CC2)c1 + ClCl  1.237                  1.234
CCCc1cccc(C(=O)NCCO)c1 ⇌ O=C(NCCO)c1cccc(C2CC2)c1 + [H][H]           1.552                  1.223
C=CNC(=O)c1cccc(C2CC2)c1 + O ⇌ O=C(NCCO)c1cccc(C2CC2)c1              -0.290                 0.211